Calculated tautomeric equilibria (isolated molecules, 298.15 K, from a machine-learned potential, ±0.4 kcal/mol):

tautomer A: tautomer B | ΔH (A to B) (kcal/mol) | ΔG (A to B) (kcal/mol) | B at equilibrium (%)
- OCCC#CC=C(O)O: O=C(O)CC#CCCO | -17.4 | -17.8 | >99